## Computed isomers (gas phase, 298.15 K)

### C5H9NO3 (±0.4 kcal/mol)

isomer,ΔH relative to the lowest isomer listed (kcal/mol)
COCC(=O)C(=O)CN,22.5
CN(C)CC(=O)C(=O)O,2.8
COCC(=O)/C=C(/N)O,0.0

### C10H7FN2 (±0.2 kcal/mol)

isomer,ΔH relative to the lowest isomer listed (kcal/mol)
N#Cc1ccc(/N=C\C=C/F)cc1,2.4
N#Cc1ccc(/N=C\C=C\F)cc1,2.2
N#Cc1ccc(/N=C/C=C\F)cc1,1.3
N#Cc1ccc(/N=C/C=C/F)cc1,0.0

### C16H23BN2O3S (±0.3 kcal/mol)

isomer,ΔH relative to the lowest isomer listed (kcal/mol)
COB(O)c1c(S)cccc1[C@H](c1cn[nH]c1)[C@H](O)CC(C)C,1.5
COB(O)c1c(S)cccc1[C@H](c1cn[nH]c1)[C@@H](O)CC(C)C,0.0

### C7H8N2O4 (±0.2 kcal/mol)

isomer,ΔH relative to the lowest isomer listed (kcal/mol)
N#CC/C=N/OC(=O)CCC(=O)O,0.5
N#CC/C=N\OC(=O)CCC(=O)O,0.0

### C8H18NOP (±0.2 kcal/mol)

isomer,ΔH relative to the lowest isomer listed (kcal/mol)
CN(/C=C\CCO)CP(C)C,3.7
CN(/C=C/CCO)CP(C)C,0.0

### C4H12O3Si (±0.18 kcal/mol)

isomer,ΔH relative to the lowest isomer listed (kcal/mol)
COC[C@H](O)[C@@H](O)[SiH3],0.3
COC[C@H](O)[C@H](O)[SiH3],0.0

### C11H7F3N6O (±0.3 kcal/mol)

isomer,ΔH relative to the lowest isomer listed (kcal/mol)
FC(F)(F)O/N=C\c1ccc(/N=N/c2ccnnn2)cc1,2.6
FC(F)(F)O/N=C/c1ccc(/N=N/c2ccnnn2)cc1,0.0

### C13H23N3O3 (±0.8 kcal/mol)

isomer,ΔH relative to the lowest isomer listed (kcal/mol)
C[C@H](CO)O[C@]1(C)C[C@H]1/N=C\N1C[C@@H]2N[C@@H](CO)[C@@H]21,96.5
NC[C@]12C[C@H](C=O)[C@H]1CO[C@@]1(NN)CCC[C@H](O)[C@H]21,46.1
O=C(O)[C@H]1C[C@H]2NCN([C@H](O)N3CCCCC3)[C@H]2C1,0.0